## Bonds broken and formed (calculated, gas phase, 298.15 K, bond dissociation enthalpies in kcal/mol, ±0.7 kcal/mol)

C=CC(OC(=O)CCC#N)c1ccc(C#N)cc1 + ClCl -> C=CC(Cl)OC(=O)CCC#N + N#Cc1ccc(Cl)cc1
Broken: C-C in C=CC(OC(=O)CCC#N)c1ccc(C#N)cc1 87.1, Cl-Cl in ClCl 57.8
Formed: C-Cl in C=CC(Cl)OC(=O)CCC#N 68.0, C-Cl in N#Cc1ccc(Cl)cc1 96.6
ΔH = 144.9 - 164.6 = -19.7 kcal/mol